**Bond dissociation enthalpy by substituent, calculated (gas phase, 298.15 K, from a machine-learned potential, ±0.5 kcal/mol)**

substituent: molecule, product, bond dissociation enthalpy (kcal/mol)
- dimethylphosphino: C=CCc1cccc(P(C)C)c1, C=CCc1c[c]cc(P(C)C)c1 + [H], 112.2
- methyl: C=CCc1cccc(C)c1, C=CCc1c[c]cc(C)c1 + [H], 112.4
- chloromethyl: C=CCc1cccc(CCl)c1, C=CCc1c[c]cc(CCl)c1 + [H], 112.8
- phosphonooxy: C=CCc1cccc(OP(=O)(O)O)c1, C=CCc1c[c]cc(OP(=O)(O)O)c1 + [H], 112.8
- trifluoromethyl: C=CCc1cccc(C(F)(F)F)c1, C=CCc1c[c]cc(C(F)(F)F)c1 + [H], 113.2

- cyano: CC(=O)NCC(C#N)C(=O)O, CC(=O)NC[CH]C#N + O=[C]O, 82.9
- 4-fluorophenyl: CC(=O)NCC(C(=O)O)c1ccc(F)cc1, CC(=O)NC[CH]c1ccc(F)cc1 + O=[C]O, 83.4
- difluoromethyl: CC(=O)NCC(C(=O)O)C(F)F, CC(=O)NC[CH]C(F)F + O=[C]O, 93.3
- methyl: CC(=O)NCC(C)C(=O)O, C[CH]CNC(C)=O + O=[C]O, 93.8
- H: CC(=O)NCCC(=O)O, [CH2]CNC(C)=O + O=[C]O, 95.8

- methyl: Cc1ccc(C=O)[nH]1, Cc1c[c]c(C=O)[nH]1 + [H], 119.6
- H: O=Cc1ccc[nH]1, O=Cc1[c]cc[nH]1 + [H], 119.7
- bromo: O=Cc1ccc(Br)[nH]1, O=Cc1[c]cc(Br)[nH]1 + [H], 119.7
- acetamido: CC(=O)Nc1ccc(C=O)[nH]1, CC(=O)Nc1c[c]c(C=O)[nH]1 + [H], 119.8
- fluoro: O=Cc1ccc(F)[nH]1, O=Cc1[c]cc(F)[nH]1 + [H], 119.8